**Calculated conformers (isolated molecules, atoms numbered as in the SMILES, hydrogens last, from a machine-learned potential, ±0.1 kcal/mol)**

**CSCc1ccc([N+](=O)[O-])cc1**

conformer: shape | relative energy (kcal/mol)
1: C1-S2-C3-C4 -62°; S2-C3-C4-C5 -70°; C6-C7-N8-O9 -1° | 0.00
2: C1-S2-C3-C4 -180°; S2-C3-C4-C5 -89°; C6-C7-N8-O9 0° | 1.07

**C[C@H](CCc1ccccc1)N(C)C**

1: C1-C2-C3-C4 178°; C2-C3-C4-C5 -59°; C3-C4-C5-C6 -79°; C1-C2-N11-C12 -72° | 0.00
2: C1-C2-C3-C4 178°; C2-C3-C4-C5 -176°; C3-C4-C5-C6 89°; C1-C2-N11-C12 -71° | 1.16
3: C1-C2-C3-C4 75°; C2-C3-C4-C5 63°; C3-C4-C5-C6 -110°; C1-C2-N11-C12 -160° | 1.78
4: C1-C2-C3-C4 61°; C2-C3-C4-C5 57°; C3-C4-C5-C6 64°; C1-C2-N11-C12 -74° | 1.80
5: C1-C2-C3-C4 64°; C2-C3-C4-C5 175°; C3-C4-C5-C6 -88°; C1-C2-N11-C12 -72° | 2.15

**CN[C@H]1[C@@H](C#N)CNN1C(C)(C)C**

1: C1-N2-C3-C4 61°; N8-N9-C10-C11 -178° | 0.00
2: C1-N2-C3-C4 175°; N8-N9-C10-C11 174° | 0.25
3: C1-N2-C3-C4 98°; N8-N9-C10-C11 -64° | 1.96
4: C1-N2-C3-C4 -90°; N8-N9-C10-C11 65° | 1.97
5: C1-N2-C3-C4 -59°; N8-N9-C10-C11 177° | 3.94